# Conformers, calculated (isolated molecules, atoms numbered as in the SMILES, hydrogens last, machine-learned potential, ±0.1 kcal/mol)

## CC(=O)O[C@H]1CO[C@H](S(C)(=O)=O)C1

conformer	shape	relative energy (kcal/mol)
1	C1-C2-O4-C5 180°; C2-O4-C5-C6 79°; O7-C8-S9-C10 56°	0.00
2	C1-C2-O4-C5 -179°; C2-O4-C5-C6 79°; O7-C8-S9-C10 57°	0.02
3	C1-C2-O4-C5 -180°; C2-O4-C5-C6 170°; O7-C8-S9-C10 57°	0.39
4	C1-C2-O4-C5 176°; C2-O4-C5-C6 70°; O7-C8-S9-C10 54°	0.73
5	C1-C2-O4-C5 -180°; C2-O4-C5-C6 -59°; O7-C8-S9-C10 55°	3.24

## CC(=O)O[C@H]1CO[C@@H](S(C)(=O)=O)C1

conformer	shape	relative energy (kcal/mol)
1	C1-C2-O4-C5 -180°; C2-O4-C5-C6 66°; O7-C8-S9-C10 -59°	0.00
2	C1-C2-O4-C5 180°; C2-O4-C5-C6 66°; O7-C8-S9-C10 -57°	0.00
3	C1-C2-O4-C5 178°; C2-O4-C5-C6 71°; O7-C8-S9-C10 -56°	0.03
4	C1-C2-O4-C5 173°; C2-O4-C5-C6 179°; O7-C8-S9-C10 -48°	0.10
5	C1-C2-O4-C5 179°; C2-O4-C5-C6 66°; O7-C8-S9-C10 -58°	0.31

## CC(=O)CC[C@H](O)C(N)=O

conformer	shape	relative energy (kcal/mol)
1	C1-C2-C4-C5 -167°; C2-C4-C5-C6 -72°; C4-C5-C6-O7 80°; C5-C6-O7-H19 -28°; C5-C6-C8-N9 130°; hydrogen bond O7-H···O3 1.79 Å	0.00
2	C1-C2-C4-C5 177°; C2-C4-C5-C6 -71°; C4-C5-C6-O7 -98°; C5-C6-O7-H19 -120°; C5-C6-C8-N9 -63°; hydrogen bond O7-H···O10 1.96 Å; hydrogen bond N9-H···O3 2.09 Å	0.74
3	C1-C2-C4-C5 166°; C2-C4-C5-C6 74°; C4-C5-C6-O7 -81°; C5-C6-O7-H19 30°; C5-C6-C8-N9 122°; hydrogen bond O7-H···O3 1.80 Å	0.79
4	C1-C2-C4-C5 -176°; C2-C4-C5-C6 102°; C4-C5-C6-O7 66°; C5-C6-O7-H19 -143°; C5-C6-C8-N9 -47°; hydrogen bond O7-H···O10 1.96 Å; hydrogen bond N9-H···O3 2.12 Å	1.58

## OC[C@H]1COO1

conformer	shape	relative energy (kcal/mol)
1	H7-O1-C2-C3 -52°; O1-C2-C3-C4 -43°	0.00
2	H7-O1-C2-C3 62°; O1-C2-C3-C4 -161°	1.11
3	H7-O1-C2-C3 -180°; O1-C2-C3-C4 77°	2.45
4	H7-O1-C2-C3 75°; O1-C2-C3-C4 74°	3.23
5	H7-O1-C2-C3 166°; O1-C2-C3-C4 -179°	3.58